## Reaction energies, calculated (isolated molecules, 298.15 K, from a machine-learned potential, ±0.03 eV)

| reaction | type | reaction enthalpy (eV) | Gibbs energy of reaction (eV) |
| --- | --- | --- | --- |
| C#Cc1nc(O)co1 + ClCl -> C#Cc1nc(O)c(Cl)o1 + Cl | chlorination of the aromatic ring | -1.049 | -1.035 |
| C#Cc1nc(O)co1 + O[N+](=O)[O-] -> C#Cc1nc(O)c([N+](=O)[O-])o1 + O | nitration of the aromatic ring with nitric acid | -1.117 | -1.040 |
| C#Cc1nc(O)co1 + [H][H] -> C=Cc1nc(O)co1 | hydrogenation of the C#C bond to C=C | -2.031 | -1.643 |
| C#Cc1nc(O)co1 + C -> C#C + Cc1nc(O)co1 | exchange of groups with methane | 0.059 | 0.037 |
| C#Cc1nc(OC(C)=O)co1 + ClCl -> C#Cc1nc(OC(C)=O)c(Cl)o1 + Cl | chlorination of the aromatic ring | -0.982 | -0.972 |
| C#Cc1nc(OC(C)=O)co1 + ClCl -> C#Cc1nc(OC(=O)CCl)co1 + Cl | chlorination of a saturated carbon | -0.961 | -0.923 |
| C#Cc1nc(OC(C)=O)co1 + C -> C#C + CC(=O)Oc1coc(C)n1 | exchange of groups with methane | 0.045 | 0.021 |
| C#Cc1nc(OC(C)=O)co1 + O[N+](=O)[O-] -> C#Cc1nc(OC(C)=O)c([N+](=O)[O-])o1 + O | nitration of the aromatic ring with nitric acid | -0.861 | -0.798 |
| C#Cc1nc(OC(C)=O)co1 + [H][H] -> C=Cc1nc(OC(C)=O)co1 | hydrogenation of the C#C bond to C=C | -2.040 | -1.652 |
| C#Cc1nc(OC(C)=O)co1 + O -> C#Cc1nc(O)co1 + CC(=O)O | hydrolysis of the C(=O)-O bond | -0.102 | -0.162 |
| C#Cc1nc(OC)co1 + O[N+](=O)[O-] -> C#Cc1nc(OC)c([N+](=O)[O-])o1 + O | nitration of the aromatic ring with nitric acid | -0.984 | -0.923 |
| C#Cc1nc(OC)co1 + [H][H] -> C=Cc1nc(OC)co1 | hydrogenation of the C#C bond to C=C | -2.023 | -1.634 |
| C#Cc1nc(OC)co1 + ClCl -> C#Cc1nc(OCCl)co1 + Cl | chlorination of a saturated carbon | -1.295 | -1.256 |
| C#Cc1nc(OC)co1 + C -> C#C + COc1coc(C)n1 | exchange of groups with methane | 0.076 | 0.054 |
| C#Cc1nc(OC)co1 + ClCl -> C#Cc1nc(OC)c(Cl)o1 + Cl | chlorination of the aromatic ring | -1.063 | -1.047 |
| C#Cc1nc(SC)co1 + OO -> C#Cc1nc(S(C)=O)co1 + O | oxidation of the sulfur atom with hydrogen peroxide | -2.123 | -2.052 |
| C#Cc1nc(SC)co1 + O[N+](=O)[O-] -> C#Cc1nc(SC)c([N+](=O)[O-])o1 + O | nitration of the aromatic ring with nitric acid | -1.038 | -0.963 |
| C#Cc1nc(SC)co1 + ClCl -> C#Cc1nc(SCCl)co1 + Cl | chlorination of a saturated carbon | -1.167 | -1.128 |
| C#Cc1nc(SC)co1 + ClCl -> C#Cc1nc(SC)c(Cl)o1 + Cl | chlorination of the aromatic ring | -1.081 | -1.059 |
| C#Cc1nc(SC)co1 + [H][H] -> C=Cc1nc(SC)co1 | hydrogenation of the C#C bond to C=C | -2.034 | -1.647 |
| C#Cc1nc(SC)co1 + C -> C#C + CSc1coc(C)n1 | exchange of groups with methane | 0.047 | 0.028 |
| C#Cc1nc([N+](=O)[O-])co1 + 3 [H][H] -> C#Cc1nc(N)co1 + 2 O | reduction of the nitro group with hydrogen | -5.031 | -4.889 |
| C#Cc1nc([N+](=O)[O-])co1 + O[N+](=O)[O-] -> C#Cc1nc([N+](=O)[O-])c([N+](=O)[O-])o1 + O | nitration of the aromatic ring with nitric acid | -0.544 | -0.493 |
| C#Cc1nc([N+](=O)[O-])co1 + [H][H] -> C=Cc1nc([N+](=O)[O-])co1 | hydrogenation of the C#C bond to C=C | -2.076 | -1.687 |
| C#Cc1nc([N+](=O)[O-])co1 + ClCl -> C#Cc1nc([N+](=O)[O-])c(Cl)o1 + Cl | chlorination of the aromatic ring | -0.987 | -0.964 |
| C#Cc1nc([N+](=O)[O-])co1 + C -> C#C + Cc1nc([N+](=O)[O-])co1 | exchange of groups with methane | -0.014 | -0.031 |
| C=Cc1coc(C#N)n1 + Cl -> CC(Cl)c1coc(C#N)n1 | addition of hydrogen chloride to the C=C bond | -0.586 | -0.126 |
| C=Cc1coc(C#N)n1 + [H][H] -> CCc1coc(C#N)n1 | hydrogenation of the C=C bond | -1.245 | -0.887 |
| C=Cc1coc(C#N)n1 + C -> C=C + Cc1coc(C#N)n1 | exchange of groups with methane | 0.275 | 0.222 |
| C=Cc1coc(C#N)n1 + C=CC=C -> N#Cc1nc(C2CC=CCC2)co1 | Diels-Alder reaction with 1,3-butadiene | -1.655 | -1.028 |
| C=Cc1coc(C#N)n1 + Br -> CC(Br)c1coc(C#N)n1 | addition of hydrogen bromide to the C=C bond | -0.637 | -0.179 |
| C=Cc1coc(C#N)n1 + C -> C#N + C=Cc1coc(C)n1 | exchange of groups with methane | -0.090 | -0.124 |
| C=Cc1coc(C#N)n1 + Cl -> N#Cc1nc(CCCl)co1 | addition of hydrogen chloride to the C=C bond | -0.557 | -0.104 |
| C=Cc1coc(C#N)n1 + Br -> N#Cc1nc(CCBr)co1 | addition of hydrogen bromide to the C=C bond | -0.652 | -0.192 |
| C=Cc1coc(C(=O)O)n1 + C -> C=C + Cc1coc(C(=O)O)n1 | exchange of groups with methane | 0.275 | 0.224 |
| C=Cc1coc(C(=O)O)n1 + Br -> O=C(O)c1nc(CCBr)co1 | addition of hydrogen bromide to the C=C bond | -0.642 | -0.173 |
| C=Cc1coc(C(=O)O)n1 + O -> O=C(O)c1nc(CCO)co1 | addition of water to the C=C bond | -0.322 | 0.164 |
| C=Cc1coc(C(=O)O)n1 + Cl -> CC(Cl)c1coc(C(=O)O)n1 | addition of hydrogen chloride to the C=C bond | -0.575 | -0.112 |
| C=Cc1coc(C(=O)O)n1 + C=CC=C -> O=C(O)c1nc(C2CC=CCC2)co1 | Diels-Alder reaction with 1,3-butadiene | -1.653 | -1.021 |
| C=Cc1coc(C(=O)O)n1 -> C=Cc1cocn1 + O=C=O | loss of carbon dioxide | -0.380 | -0.843 |
| C=Cc1coc(C(=O)O)n1 + C -> C=Cc1coc(C)n1 + O=CO | exchange of groups with methane | 0.038 | -0.070 |
| C=Cc1coc(C(=O)O)n1 + [H][H] -> CCc1coc(C(=O)O)n1 | hydrogenation of the C=C bond | -1.243 | -0.882 |
| C=Cc1coc(C(C)(C)C)n1 + O[N+](=O)[O-] -> C=Cc1nc(C(C)(C)C)oc1[N+](=O)[O-] + O | nitration of the aromatic ring with nitric acid | -1.081 | -1.022 |
| C=Cc1coc(C(C)(C)C)n1 + C -> C=Cc1coc(C)n1 + CC(C)C | exchange of groups with methane | 0.191 | 0.092 |
| C=Cc1coc(C(C)(C)C)n1 + Cl -> CC(Cl)c1coc(C(C)(C)C)n1 | addition of hydrogen chloride to the C=C bond | -0.595 | -0.132 |
| C=Cc1coc(C(C)(C)C)n1 + O -> CC(O)c1coc(C(C)(C)C)n1 | addition of water to the C=C bond | -0.400 | 0.078 |
| C=Cc1coc(C(C)(C)C)n1 + Cl -> CC(C)(C)c1nc(CCCl)co1 | addition of hydrogen chloride to the C=C bond | -0.548 | -0.089 |
| C=Cc1coc(C(C)(C)C)n1 + ClCl -> C=Cc1coc(C(C)(C)CCl)n1 + Cl | chlorination of a saturated carbon | -1.211 | -1.188 |
| C=Cc1coc(C(C)(C)C)n1 + C -> C=Cc1coc(C(C)C)n1 + CC | exchange of groups with methane | 0.231 | 0.170 |
| C=Cc1coc(C(C)(C)C)n1 + [H][H] -> CCc1coc(C(C)(C)C)n1 | hydrogenation of the C=C bond | -1.208 | -0.848 |
| C=Cc1coc(C(N)=O)n1 + O -> NC(=O)c1nc(CCO)co1 | addition of water to the C=C bond | -0.338 | 0.155 |
| C=Cc1coc(C(N)=O)n1 + Br -> CC(Br)c1coc(C(N)=O)n1 | addition of hydrogen bromide to the C=C bond | -0.656 | -0.191 |
| C=Cc1coc(C(N)=O)n1 + ClCl -> C=Cc1nc(C(N)=O)oc1Cl + Cl | chlorination of the aromatic ring | -1.113 | -1.094 |
| C=Cc1coc(C(N)=O)n1 + Cl -> NC(=O)c1nc(CCCl)co1 | addition of hydrogen chloride to the C=C bond | -0.545 | -0.086 |
| C=Cc1coc(C(N)=O)n1 + [H][H] -> CCc1coc(C(N)=O)n1 | hydrogenation of the C=C bond | -1.232 | -0.871 |
| C=Cc1coc(C(N)=O)n1 + O -> C=Cc1coc(C(=O)O)n1 + N | hydrolysis of the C(=O)-N bond | 0.220 | 0.242 |
| C=Cc1coc(C(N)=O)n1 + Br -> NC(=O)c1nc(CCBr)co1 | addition of hydrogen bromide to the C=C bond | -0.641 | -0.172 |
| C=Cc1coc(C(N)=O)n1 + O[N+](=O)[O-] -> C=Cc1nc(C(N)=O)oc1[N+](=O)[O-] + O | nitration of the aromatic ring with nitric acid | -0.943 | -0.883 |
| C=Cc1coc(C=C)n1 + O[N+](=O)[O-] -> C=Cc1nc(C=C)c([N+](=O)[O-])o1 + O | nitration of the aromatic ring with nitric acid | -1.049 | -0.994 |
| C=Cc1coc(C=C)n1 + Cl -> C=Cc1nc(CCCl)co1 | addition of hydrogen chloride to the C=C bond | -0.550 | -0.100 |
| C=Cc1coc(C=C)n1 + [H][H] -> C=Cc1nc(CC)co1 | hydrogenation of the C=C bond | -1.217 | -0.858 |
| C=Cc1coc(C=C)n1 + C=CC=C -> C=Cc1coc(C2CC=CCC2)n1 | Diels-Alder reaction with 1,3-butadiene | -1.653 | -1.020 |
| C=Cc1coc(C=C)n1 + Cl -> C=Cc1nc(C(C)Cl)co1 | addition of hydrogen chloride to the C=C bond | -0.596 | -0.138 |
| C=Cc1coc(C=C)n1 + BrBr -> C=Cc1coc(C(Br)CBr)n1 | addition of bromine to the C=C bond | -1.042 | -0.553 |
| C=Cc1coc(C=C)n1 + O -> C=Cc1nc(C(C)O)co1 | addition of water to the C=C bond | -0.417 | 0.060 |
| C=Cc1coc(C=C)n1 + C -> C=C + C=Cc1coc(C)n1 | exchange of groups with methane | 0.262 | 0.202 |
| C=Cc1coc(C=O)n1 + O -> CC(O)c1coc(C=O)n1 | addition of water to the C=C bond | -0.402 | 0.068 |
| C=Cc1coc(C=O)n1 + [H][H] -> C=Cc1coc(CO)n1 | hydrogenation of the C=O bond | -0.865 | -0.510 |
| C=Cc1coc(C=O)n1 + Br -> CC(Br)c1coc(C=O)n1 | addition of hydrogen bromide to the C=C bond | -0.648 | -0.191 |
| C=Cc1coc(C=O)n1 + [H][H] -> CCc1coc(C=O)n1 | hydrogenation of the C=C bond | -1.236 | -0.878 |
| C=Cc1coc(C=O)n1 + Cl -> O=Cc1nc(CCCl)co1 | addition of hydrogen chloride to the C=C bond | -0.553 | -0.101 |
| C=Cc1coc(C=O)n1 + C -> C=Cc1coc(C)n1 + C=O | exchange of groups with methane | 0.225 | 0.154 |
| C=Cc1coc(C=O)n1 + CO -> C=Cc1coc(C(O)OC)n1 | addition of methanol to the carbonyl group | -0.518 | 0.028 |
| C=Cc1coc(C=O)n1 + C -> C=C + Cc1coc(C=O)n1 | exchange of groups with methane | 0.282 | 0.230 |
| C=Cc1coc(CC)n1 + Br -> CCc1nc(CCBr)co1 | addition of hydrogen bromide to the C=C bond | -0.633 | -0.191 |
| C=Cc1coc(CC)n1 + C=CC=C -> CCc1nc(C2CC=CCC2)co1 | Diels-Alder reaction with 1,3-butadiene | -1.621 | -0.993 |
| C=Cc1coc(CC)n1 + O -> CCc1nc(C(C)O)co1 | addition of water to the C=C bond | -0.419 | 0.061 |
| C=Cc1coc(CC)n1 + C -> C=Cc1coc(C)n1 + CC | exchange of groups with methane | 0.096 | 0.053 |
| C=Cc1coc(CC)n1 + O[N+](=O)[O-] -> C=Cc1nc(CC)oc1[N+](=O)[O-] + O | nitration of the aromatic ring with nitric acid | -1.079 | -1.022 |
| C=Cc1coc(CC)n1 + [H][H] -> CCc1coc(CC)n1 | hydrogenation of the C=C bond | -1.221 | -0.864 |
| C=Cc1coc(CC)n1 + ClCl -> C=Cc1coc(CCCl)n1 + Cl | chlorination of a saturated carbon | -1.216 | -1.205 |
| C=Cc1coc(CC)n1 + BrBr -> CCc1nc(C(Br)CBr)co1 | addition of bromine to the C=C bond | -1.126 | -0.640 |